## Reaction thermochemistry, calculated (gas phase, 298.15 K, machine-learned potential, ±3 kJ/mol)

reaction: reaction enthalpy (kJ/mol)
- CC(Br)CCCN + ammonia (N) = CC(N)CCCN + hydrogen bromide (Br): 27
- CC(Br)CCCN + methane (C) = CC(C)Br + CCCN: 15
- CN(C)C1C=CC2=CC=CC21 + hydrogen bromide (Br) = CN(C)C1C=CC2=CCC(Br)C21: -66
- CN(C)C1C=CC2=CC=CC21 + hydrogen bromide (Br) = CN(C)C1C=CC2=CC(Br)CC21: -72
- C=CCOC=CC(N)=O + hydrogen ([H][H]) = CCCOC=CC(N)=O: -133
- C=CCOC=CC(N)=O + 1,3-butadiene (C=CC=C) = NC(=O)C=COCC1CC=CCC1: -173